**Geometry, computed (isolated molecules, Å, at the energy minimum)**

COC(=O)[C@@]12CC[C@@H](F)[C@@H]([N+](=O)[O-])[C@@H]1CCO[C@@H]([N+](=O)[O-])C2, C12H17FN2O7

39
COC(=O)[C@@]12CC[C@@H](F)[C@@H]([N+](=O)[O-])[C@@H]1CCO[C@@H]([N+](=O)[O-])C2 C12H17FN2O7
O -1.421 -2.099 -1.608
H -1.075 -0.545 -2.955
H 3.284 2.043 1.624
H 3.985 0.559 2.338
C -2.028 0.188 -1.130
C 3.530 0.998 1.458
C -0.088 -2.316 -1.400
H -0.971 -1.553 0.948
H -2.614 1.000 -1.567
H 0.920 -0.528 -2.063
O 1.523 -3.686 -2.408
H 0.014 -3.063 -0.618
H -2.156 2.276 0.296
O 0.031 -2.793 -3.713
C 0.793 -1.103 -1.145
C -0.538 0.003 2.371
H 0.313 0.567 2.739
C -1.612 0.954 1.895
O 0.545 2.707 1.776
C 1.600 0.674 0.203
H 1.776 -1.499 -0.885
N -0.293 2.851 0.899
O 1.947 1.551 -0.547
H -2.657 -0.277 -0.369
O 2.322 0.249 1.239
C -1.274 1.736 0.634
C -1.799 -0.856 -2.203
N 0.534 -3.005 -2.626
H -2.734 -1.066 -2.715
F -1.958 1.848 2.894
C 0.324 -0.150 -0.019
H -0.942 -0.584 3.196
H 4.185 0.910 0.596
C -0.776 0.826 -0.507
H -2.517 0.385 1.664
C -0.124 -0.921 1.227
O -0.403 3.832 0.186
H -0.319 1.467 -1.263
H 0.676 -1.580 1.559

Rotational constants (GHz): 0.472, 0.216, 0.186

COC(=O)[C@@]12CC[C@@H](F)[C@@H]([N+](=O)[O-])[C@H]1CCO[C@@H]([N+](=O)[O-])C2, C12H17FN2O7

39
COC(=O)[C@@]12CC[C@@H](F)[C@@H]([N+](=O)[O-])[C@H]1CCO[C@@H]([N+](=O)[O-])C2 C12H17FN2O7
O -2.484 -2.517 0.412
C 0.982 0.130 -1.812
H 0.548 -2.745 3.021
H 1.366 1.024 1.470
H 0.687 1.100 -2.225
N -1.588 -2.256 -0.374
H -1.522 -0.434 1.757
C 1.136 -2.621 2.118
H 2.247 1.414 0.009
O -0.632 -2.976 -0.612
C -1.127 1.681 1.789
H -1.541 -0.054 -2.964
C -0.974 0.182 -0.263
O 2.360 4.062 0.484
C -1.156 -0.962 -2.490
O 0.603 -1.452 1.474
O 1.173 3.771 2.282
H 1.020 -3.479 1.462
H -1.209 1.077 -0.850
O -0.753 2.675 0.829
O 2.167 -1.707 -0.113
H -0.300 1.475 2.464
N 1.425 3.585 1.107
H -1.916 2.140 2.377
C 0.524 2.612 0.330
C 0.349 -0.998 -2.624
H 2.186 -2.475 2.353
F -1.733 -2.033 -3.151
C 1.200 -1.137 0.317
C 1.246 1.274 0.417
H 2.065 0.059 -1.883
C -1.678 -0.921 -1.062
H 0.724 -1.959 -2.284
H -2.747 -0.722 -1.070
C 0.573 0.097 -0.333
H -2.708 0.531 0.900
C -1.640 0.419 1.094
H 0.602 -0.888 -3.678
H 0.523 3.025 -0.677

Rotational constants (GHz): 0.478, 0.210, 0.202

COC(=O)[C@@]12CC[C@@H](F)[C@@H]([N+](=O)[O-])[C@H]1CCO[C@H]([N+](=O)[O-])C2, C12H17FN2O7

39
COC(=O)[C@@]12CC[C@@H](F)[C@@H]([N+](=O)[O-])[C@H]1CCO[C@H]([N+](=O)[O-])C2 C12H17FN2O7
F 2.703 -2.622 1.918
H 0.248 0.437 1.955
N 2.650 -0.748 -0.141
O 2.390 -1.719 -0.833
O -4.325 1.638 -0.716
H -1.166 -1.451 2.017
C -0.192 2.678 0.371
C -1.830 0.360 0.299
C 0.625 0.310 0.931
H -1.936 0.752 1.313
H 0.752 -3.018 0.217
O -3.249 3.160 0.402
N -3.308 2.176 -0.312
H 1.254 -1.260 -3.307
H 0.195 -3.490 1.820
H -2.179 1.124 -1.706
H -0.805 2.669 1.273
H 1.339 0.493 -3.642
C -1.981 1.498 -0.704
O 3.480 0.104 -0.414
H -1.588 -2.304 0.536
H 0.176 3.692 0.238
O -0.829 -1.797 -1.750
H 2.591 0.018 1.753
C -0.303 -0.845 -1.233
C 1.888 -0.543 1.142
H 1.464 1.691 -0.527
C -0.525 -0.460 0.231
C -0.795 -1.748 1.031
C 0.979 1.718 0.445
H -0.211 -0.386 -3.808
O -0.991 2.432 -0.786
C 0.724 -0.313 -3.260
H -2.670 -0.312 0.124
C 1.553 -1.858 1.826
O 0.467 0.025 -1.887
H 1.703 2.131 1.153
C 0.432 -2.639 1.183
H 1.268 -1.591 2.849

Rotational constants (GHz): 0.511, 0.209, 0.206

COC(=O)[C@@]12CC[C@@H](F)[C@H]([N+](=O)[O-])[C@@H]1CCO[C@@H]([N+](=O)[O-])C2, C12H17FN2O7

39
COC(=O)[C@@]12CC[C@@H](F)[C@H]([N+](=O)[O-])[C@@H]1CCO[C@@H]([N+](=O)[O-])C2 C12H17FN2O7
H 3.454 -0.810 1.298
H 1.913 1.558 0.466
H -1.970 3.138 0.075
H 2.128 0.857 2.042
H -2.538 1.495 0.361
C -1.351 -0.757 -0.616
C -0.975 2.123 1.663
O -1.590 -1.055 -1.898
N 0.155 0.688 3.341
H -2.715 -2.135 -3.176
H 2.521 -1.367 -2.166
H 0.187 2.287 -0.789
H 3.568 0.077 -0.220
H 0.448 -0.985 1.232
H -1.138 1.640 -1.735
C 0.915 -0.081 -1.536
H -2.422 -2.926 -1.601
C 1.846 0.619 1.019
O 0.825 -2.863 -2.862
F -1.887 2.534 2.623
O 0.296 -3.071 -0.766
C 1.759 -1.338 -1.384
H 0.457 -0.102 -2.523
C 0.415 0.072 0.971
H -0.137 2.820 1.697
C 2.874 -0.400 0.478
H -3.590 -1.591 -1.713
O -2.032 -1.151 0.295
O 0.671 1.713 3.761
C -2.660 -1.992 -2.103
H 1.614 0.756 -1.537
N 0.895 -2.546 -1.685
C -0.160 0.188 -0.468
C -0.678 1.618 -0.747
C -1.648 2.125 0.310
O 2.291 -1.550 -0.127
C -0.530 0.723 2.003
H -1.402 0.087 2.121
O 0.191 -0.397 3.898

Rotational constants (GHz): 0.468, 0.242, 0.199